# Computed bond lengths and angles (gas phase, atoms numbered as in the SMILES, hydrogens last)

## CP(C)[C@H](O)[C@@H](C#N)Cc1cnnc(CCO)c1N

bond: length (Å)
C1-P2: 1.831
P2-C3: 1.834
P2-C4: 1.863
C4-O5: 1.418
C4-C6: 1.543
C6-C7: 1.467
C7#N8: 1.157
C6-C9: 1.545
C9-C10: 1.505
C10:C11: 1.398
C11:N12: 1.324
N12:N13: 1.337
N13:C14: 1.324
C14-C15: 1.505
C15-C16: 1.522
C16-O17: 1.409
C14:C18: 1.418
C18-N19: 1.378
C18:C10: 1.390

angle: value (degrees)
C1-P2-C3: 100.1
C1-P2-C4: 98.0
C3-P2-C4: 99.7
P2-C4-O5: 110.1
P2-C4-C6: 111.1
O5-C4-C6: 110.5
C4-C6-C7: 108.5
C4-C6-C9: 114.7
C7-C6-C9: 110.3
C6-C7-N8: 178.1
C6-C9-C10: 115.5
C9-C10-C11: 119.9
C9-C10-C18: 124.0
C11-C10-C18: 116.1

## C/N=N/COC(C)=O

bond: length (Å)
C1-N2: 1.458
N2=N3: 1.237
N3-C4: 1.466
C4-O5: 1.414
O5-C6: 1.355
C6-C7: 1.497
C6=O8: 1.201

angle: value (degrees)
C1-N2-N3: 112.6
N2-N3-C4: 110.9
N3-C4-O5: 109.3
C4-O5-C6: 114.6
O5-C6-C7: 110.8
O5-C6-O8: 123.2
C7-C6-O8: 126.1